Electron affinities of radicals (computed, gas phase, 298.15 K, machine-learned potential, ±0.7 kcal/mol)

| radical | anion | electron affinity (kcal/mol) |
| --- | --- | --- |
| O=C([N]C1CCOC2CCCCC12)c1cnns1 | O=C([N-]C1CCOC2CCCCC12)c1cnns1 | 84.8 |